Computed isomers of C4H8SSi (gas phase, 298.15 K, machine-learned potential, ±0.3 kcal/mol):

isomer,relative enthalpy (kcal/mol)
C=C(S)/C=C/[SiH3],0.0
C#C[SiH2]CSC,6.7
[SiH3][C@H]1C=C(S)C1,10.5
[SiH3]C1=C[C@H](S)C1,11.0
C#CCSC[SiH3],20.3
CS[C@H]1C=C1[SiH3],31.8
CSC1=C[C@H]1[SiH3],35.5